Computed bonds broken and formed (isolated molecules, 298.15 K, bond dissociation enthalpies in kJ/mol, machine-learned potential, ±2 kJ/mol)

CC(CS)CC(N)=O + OO -> OCS + CC(O)CC(N)=O; broken C-C in CC(CS)CC(N)=O 348.2, O-O in OO 209.5; formed C-O in OCS 372.7, C-O in CC(O)CC(N)=O 412.2; ΔH 557.7 - 784.9 = -227.2 kJ/mol

CCc1cccc(NC(=O)CO)c1 + Br -> CC(Br)c1cccc(NC(=O)CO)c1 + [H][H]; broken C-H in CCc1cccc(NC(=O)CO)c1 367.6, Br-H in Br 364.7; formed C-Br in CC(Br)c1cccc(NC(=O)CO)c1 246.5, H-H in [H][H] 435.4; ΔH 732.3 - 681.9 = 50.4 kJ/mol

c1ccc(CNc2ccccc2)cc1 + CCl -> CCNc1ccccc1 + Clc1ccccc1; broken C-C in c1ccc(CNc2ccccc2)cc1 392.7, C-Cl in CCl 349.7; formed C-C in CCNc1ccccc1 339.6, C-Cl in Clc1ccccc1 405.4; ΔH 742.4 - 745.0 = -2.6 kJ/mol

[N-]=[N+]=CC1CC1 + S -> SC1CC1 + C=[N+]=[N-]; broken C-C in [N-]=[N+]=CC1CC1 400.7, S-H in S 380.5; formed C-S in SC1CC1 349.3, C-H in C=[N+]=[N-] 411.5; ΔH 781.2 - 760.8 = 20.4 kJ/mol